Conformers (computed, gas phase, atoms numbered as in the SMILES, hydrogens last, ±0.4 kJ/mol)

C[C@]1(O)CC[C@H]2NCc3nnc(NN)nc3[C@@H]21:

conformer	shape	energy above the lowest (kJ/mol)
1	C1-C2-O3-H21 65°; N11-C12-N13-N14 -14°; C12-N13-N14-H31 -33°	0.00
2	C1-C2-O3-H21 66°; N11-C12-N13-N14 -14°; C12-N13-N14-H31 -34°	0.08
3	C1-C2-O3-H21 65°; N11-C12-N13-N14 164°; C12-N13-N14-H31 -37°	2.59
4	C1-C2-O3-H21 67°; N11-C12-N13-N14 -164°; C12-N13-N14-H31 38°	3.06

C[C@]1(O)CC[C@@H]2NCc3nnc(NN)nc3[C@H]21:

conformer	shape	energy above the lowest (kJ/mol)
1	C1-C2-O3-H21 59°; N11-C12-N13-N14 -14°; C12-N13-N14-H31 82°	0.00
2	C1-C2-O3-H21 59°; N11-C12-N13-N14 -14°; C12-N13-N14-H31 -30°	0.86
3	C1-C2-O3-H21 61°; N11-C12-N13-N14 -162°; C12-N13-N14-H31 -82°	3.37
4	C1-C2-O3-H21 60°; N11-C12-N13-N14 166°; C12-N13-N14-H31 -41°	5.21